# Heats of reaction, computed (isolated molecules, 298.15 K, ±0.7 kcal/mol)

{"reaction": "C=CCC(N)C(=O)NC + Br → CNC(=O)C(N)CCCBr", "delta_h_kcal_per_mol": -15.8}
{"reaction": "C=CCC(N)C(=O)NC + Cl → CNC(=O)C(N)CCCCl", "delta_h_kcal_per_mol": -13.7}
{"reaction": "C=CCC(N)C(=O)NC + C → C=CCC + CNC(=O)CN", "delta_h_kcal_per_mol": 7.0}
{"reaction": "C=CCC(N)C(=O)NC + [H][H] → CCCC(N)C(=O)NC", "delta_h_kcal_per_mol": -28.6}
{"reaction": "C=CCC(N)C(=O)NCCl + ClCl → C=CCC(N)C(=O)NC(Cl)Cl + Cl", "delta_h_kcal_per_mol": -25.1}
{"reaction": "C=CCC(N)C(=O)NCCl + O → C=CCC(N)C(=O)NCO + Cl", "delta_h_kcal_per_mol": 1.4}
{"reaction": "C=CCC(N)C(=O)NCCl + Cl → NC(CCCCl)C(=O)NCCl", "delta_h_kcal_per_mol": -13.3}
{"reaction": "C=CCC(N)C(=O)NCCl + O → C=CCC(N)C(=O)O + NCCl", "delta_h_kcal_per_mol": 4.4}
{"reaction": "C=CCC(N)C(=O)NCS(C)(=O)=O + C → C=C + CCC(N)C(=O)NCS(C)(=O)=O", "delta_h_kcal_per_mol": 5.4}
{"reaction": "C=CCC(N)C(=O)NCS(C)(=O)=O + O → C=CCC(N)C(=O)O + CS(=O)(=O)CN", "delta_h_kcal_per_mol": 7.1}
{"reaction": "C=CCC(N)C(=O)NCS(C)(=O)=O + Br → CC(Br)CC(N)C(=O)NCS(C)(=O)=O", "delta_h_kcal_per_mol": -15.2}
{"reaction": "C=CCC(N)C(=O)NCS(C)(=O)=O + O → CS(=O)(=O)CNC(=O)C(N)CCCO", "delta_h_kcal_per_mol": -9.5}
{"reaction": "C=CCCNC(=O)C(N)C(C)(C)C + Br → CC(C)(C)C(N)C(=O)NCCCCBr", "delta_h_kcal_per_mol": -16.8}
{"reaction": "C=CCCNC(=O)C(N)C(C)(C)C + C → C=CCCNC(=O)C(C)N + CC(C)C", "delta_h_kcal_per_mol": 3.1}
{"reaction": "C=CCCNC(=O)C(N)C(C)(C)C + Br → CC(Br)CCNC(=O)C(N)C(C)(C)C", "delta_h_kcal_per_mol": -20.7}
{"reaction": "C=CCCNC(=O)C(N)C(C)(C)C + Cl → CC(Cl)CCNC(=O)C(N)C(C)(C)C", "delta_h_kcal_per_mol": -17.4}
{"reaction": "C=CCNC(=O)C(N)Br + O → NC(Br)C(=O)NCCCO", "delta_h_kcal_per_mol": -9.8}
{"reaction": "C=CCNC(=O)C(N)Br + BrBr → NC(Br)C(=O)NCC(Br)CBr", "delta_h_kcal_per_mol": -29.7}
{"reaction": "C=CCNC(=O)C(N)Br + Cl → C=CCNC(=O)C(N)Cl + Br", "delta_h_kcal_per_mol": 2.9}
{"reaction": "C=CCNC(=O)C(N)Br + Cl → NC(Br)C(=O)NCCCCl", "delta_h_kcal_per_mol": -14.1}
{"reaction": "C=CCNC(=O)C(N)C(=O)OC + C → C=CCNC(=O)CN + COC(C)=O", "delta_h_kcal_per_mol": 2.9}
{"reaction": "C=CCNC(=O)C(N)C(=O)OC + ClCl → C=CC(Cl)NC(=O)C(N)C(=O)OC + Cl", "delta_h_kcal_per_mol": -30.4}
{"reaction": "C=CCNC(=O)C(N)C(=O)OC + O → COC(=O)C(N)C(=O)NCCCO", "delta_h_kcal_per_mol": -13.8}
{"reaction": "C=CCNC(=O)C(N)C(=O)OC + O → C=CCNC(=O)C(N)C(=O)O + CO", "delta_h_kcal_per_mol": 0.6}
{"reaction": "C=CCNC(=O)C(N)C(C)(C)C + BrBr → CC(C)(C)C(N)C(=O)NCC(Br)CBr", "delta_h_kcal_per_mol": -30.5}
{"reaction": "C=CCNC(=O)C(N)C(C)(C)C + Cl → CC(C)(C)C(N)C(=O)NCCCCl", "delta_h_kcal_per_mol": -16.0}
{"reaction": "C=CCNC(=O)C(N)C(C)(C)C + Br → CC(C)(C)C(N)C(=O)NCCCBr", "delta_h_kcal_per_mol": -18.2}
{"reaction": "C=CCNC(=O)C(N)C(C)(C)C + C → C=CCNC(=O)CN + CC(C)(C)C", "delta_h_kcal_per_mol": 3.4}
{"reaction": "C=CCNC(=O)C(N)C(F)(F)F + Br → NC(C(=O)NCCCBr)C(F)(F)F", "delta_h_kcal_per_mol": -18.1}
{"reaction": "C=CCNC(=O)C(N)C(F)(F)F + O → CC(O)CNC(=O)C(N)C(F)(F)F", "delta_h_kcal_per_mol": -14.5}
{"reaction": "C=CCNC(=O)C(N)C(F)(F)F + C → C=CCNC(=O)CN + CC(F)(F)F", "delta_h_kcal_per_mol": -1.1}
{"reaction": "C=CCNC(=O)C(N)C(F)(F)F + [H][H] → CCCNC(=O)C(N)C(F)(F)F", "delta_h_kcal_per_mol": -31.2}
{"reaction": "C=CCNC(=O)C(N)C1CC1 + BrBr → NC(C(=O)NCC(Br)CBr)C1CC1", "delta_h_kcal_per_mol": -30.3}
{"reaction": "C=CCNC(=O)C(N)C1CC1 + [H][H] → C=CCNC(=O)C(N)C(C)C", "delta_h_kcal_per_mol": -37.1}
{"reaction": "C=CCNC(=O)C(N)C1CC1 + O → C=CCN + NC(C(=O)O)C1CC1", "delta_h_kcal_per_mol": 8.3}
{"reaction": "C=CCNC(=O)C(N)C1CC1 + ClCl → C=CC(Cl)NC(=O)C(N)C1CC1 + Cl", "delta_h_kcal_per_mol": -29.5}
{"reaction": "C=CCNC(=O)C(N)C=C + Cl → C=CCNC(=O)C(N)CCCl", "delta_h_kcal_per_mol": -15.3}
{"reaction": "C=CCNC(=O)C(N)C=C + BrBr → C=CC(N)C(=O)NCC(Br)CBr", "delta_h_kcal_per_mol": -30.5}
{"reaction": "C=CCNC(=O)C(N)C=C + C=CC=C → C=CCNC(=O)C(N)C1CC=CCC1", "delta_h_kcal_per_mol": -40.2}
{"reaction": "C=CCNC(=O)C(N)C=C + O → C=CC(N)C(=O)NCC(C)O", "delta_h_kcal_per_mol": -14.7}
{"reaction": "C=CCNC(=O)C(N)CO + Br → NC(CO)C(=O)NCCCBr", "delta_h_kcal_per_mol": -18.5}
{"reaction": "C=CCNC(=O)C(N)CO + C → C=C + CCNC(=O)C(N)CO", "delta_h_kcal_per_mol": 4.4}
{"reaction": "C=CCNC(=O)C(N)CO + O → CC(O)CNC(=O)C(N)CO", "delta_h_kcal_per_mol": -15.0}
{"reaction": "C=CCNC(=O)C(N)CO + O → NC(CO)C(=O)NCCCO", "delta_h_kcal_per_mol": -9.4}
{"reaction": "C=CCNC(=O)C(N)Cc1ccccc1 + O[N+](=O)[O-] → C=CCNC(=O)C(N)Cc1ccc([N+](=O)[O-])cc1 + O", "delta_h_kcal_per_mol": -31.6}
{"reaction": "C=CCNC(=O)C(N)Cc1ccccc1 + [H][H] → CCCNC(=O)C(N)Cc1ccccc1", "delta_h_kcal_per_mol": -31.7}
{"reaction": "C=CCNC(=O)C(N)Cc1ccccc1 + ClCl → C=CCNC(=O)C(N)Cc1ccc(Cl)cc1 + Cl", "delta_h_kcal_per_mol": -29.6}
{"reaction": "C=CCNC(=O)C(N)Cc1ccccc1 + C=CC=C → NC(Cc1ccccc1)C(=O)NCC1CC=CCC1", "delta_h_kcal_per_mol": -40.4}